Calculated geometry (isolated molecules, Å, at the energy minimum)

**CS(=O)(=O)c1nc2ccc(Cl)cc2[nH]1, C8H7ClN2O2S**

Rotational constants (GHz): 1.871, 0.242, 0.224

21
CS(=O)(=O)c1nc2ccc(Cl)cc2[nH]1 C8H7ClN2O2S
C -0.554 3.497 -0.823
S 0.390 2.308 -1.709
O 1.744 2.753 -1.763
O -0.300 1.930 -2.909
C 0.282 0.884 -0.670
N 0.531 0.849 0.609
C 0.334 -0.480 0.946
C 0.459 -1.110 2.187
C 0.206 -2.466 2.253
C -0.166 -3.182 1.101
Cl -0.469 -4.880 1.254
C -0.300 -2.593 -0.141
C -0.041 -1.224 -0.187
N -0.071 -0.315 -1.216
H -1.583 3.156 -0.754
H -0.486 4.416 -1.402
H -0.105 3.620 0.158
H 0.748 -0.548 3.064
H 0.290 -2.997 3.189
H -0.590 -3.169 -1.006
H -0.323 -0.448 -2.181

**C=CC/C=C/OCC(=C)O, C8H12O2**

Rotational constants (GHz): 1.872, 0.851, 0.688

22
C=CC/C=C/OCC(=C)O C8H12O2
C 1.552 0.880 1.964
C 2.132 -0.312 1.835
C 1.669 -1.409 0.915
C 0.569 -0.997 -0.012
C -0.642 -1.548 0.052
O -1.736 -1.260 -0.717
C -1.571 -0.256 -1.709
C -1.516 1.119 -1.100
C -0.779 2.116 -1.585
O -2.346 1.300 -0.039
H 0.672 1.150 1.394
H 1.946 1.615 2.651
H 3.010 -0.539 2.429
H 1.351 -2.267 1.513
H 2.529 -1.755 0.334
H 0.783 -0.200 -0.710
H -0.885 -2.322 0.767
H -0.685 -0.445 -2.316
H -2.458 -0.344 -2.334
H -0.132 1.941 -2.430
H -0.828 3.104 -1.155
H -2.635 0.429 0.254

**C=CC/C=C\OCC(=C)O, C8H12O2**

Rotational constants (GHz): 2.070, 0.902, 0.736

22
C=CC/C=C\OCC(=C)O C8H12O2
C -2.200 0.021 1.574
C -1.135 0.730 1.950
C -0.683 1.995 1.277
C 0.700 1.848 0.698
C 0.938 1.139 -0.404
O -0.092 0.567 -1.096
C 0.296 -0.525 -1.924
C 0.709 -1.709 -1.100
C 1.743 -2.490 -1.409
O -0.091 -1.979 -0.037
H -2.819 0.343 0.746
H -2.481 -0.888 2.086
H -0.528 0.380 2.777
H -0.685 2.812 2.000
H -1.394 2.252 0.491
H 1.544 2.311 1.186
H 1.928 0.993 -0.819
H 1.101 -0.235 -2.601
H -0.593 -0.762 -2.507
H 1.973 -3.365 -0.821
H 2.348 -2.262 -2.272
H -0.578 -1.179 0.206